Geometry (computed, gas phase, Å, at the energy minimum):

CC(=O)O/C=C\O[Si](C)(C)C, C7H14O3Si:

25
CC(=O)O/C=C\O[Si](C)(C)C
H -2.45 -0.12 1.80
Si 1.51 0.19 0.03
C 0.66 1.80 0.39
H -0.42 1.68 0.45
H 0.27 0.10 -3.31
H 3.85 -0.51 -0.30
H 1.59 -2.05 1.05
C 0.05 -0.11 -2.27
H -2.70 -1.80 1.36
O -3.75 -0.18 -1.04
O -1.55 -0.45 -0.59
H -2.05 0.02 -2.57
C 1.08 -1.11 1.29
H 0.01 -1.30 1.31
H 1.40 -0.80 2.28
H 0.87 2.53 -0.39
C -2.87 -0.44 -0.26
H 3.64 1.19 -0.73
H 3.74 0.71 0.96
H -4.10 -0.71 1.45
H 1.01 2.21 1.33
C -1.23 -0.16 -1.90
O 1.13 -0.33 -1.50
C -3.05 -0.79 1.18
C 3.36 0.42 -0.01

Rotational constants (GHz): 1.685, 0.559, 0.488

NNCO[C@@H]1[C@@H](O)NC[C@H]1C(=O)O, C6H13N3O4:

26
NNCO[C@@H]1[C@@H](O)NC[C@H]1C(=O)O
H 1.74 -1.48 -1.25
N 0.28 -2.72 -0.53
C -1.23 -0.04 0.81
C 1.61 2.03 -0.51
H 2.63 3.52 -0.97
O 1.71 3.34 -0.77
N -1.14 -2.93 -0.52
H -1.32 -3.80 -0.99
H -1.40 -1.90 1.30
H -0.48 2.06 -0.87
H 0.54 -2.47 0.42
O 2.57 1.29 -0.54
H 0.87 -0.28 0.50
H 0.62 1.85 1.96
H -2.09 -0.24 0.16
O -1.12 -1.09 1.75
H -0.45 3.12 1.32
C -0.20 2.06 1.26
H -1.61 1.09 2.46
H -1.58 -2.19 -1.05
N -1.38 1.23 1.48
H 0.54 -2.02 -2.46
O -0.07 -0.48 -1.33
C 0.21 1.63 -0.15
C 0.03 0.13 -0.06
C 0.69 -1.69 -1.43

Rotational constants (GHz): 1.214, 0.596, 0.441

NNCO[C@@H]1[C@H](O)NC[C@@H]1C(=O)O, C6H13N3O4:

26
NNCO[C@@H]1[C@H](O)NC[C@@H]1C(=O)O
O -0.73 2.58 -0.22
H -2.16 -2.64 -0.99
C -1.23 -0.87 -1.58
H -0.27 -0.86 -2.09
O 0.09 1.57 -2.04
H 3.51 1.55 0.01
N -1.36 -2.07 -0.75
H -2.34 0.52 -0.34
N 1.89 1.52 1.14
H 1.03 0.19 2.45
H -2.31 -1.69 1.12
C -1.32 -1.73 0.66
H 2.45 -0.41 1.54
H 0.55 2.42 -2.08
N 2.52 1.64 -0.14
H 1.08 2.12 1.13
O -0.61 -2.66 1.43
H 0.27 -2.70 1.04
H -0.91 0.22 1.58
H -2.02 -0.81 -2.33
C -0.64 1.60 -0.92
C -1.30 0.29 -0.58
C 1.54 0.18 1.48
C -0.68 -0.34 0.67
H 2.22 0.88 -0.74
O 0.72 -0.50 0.52

Rotational constants (GHz): 1.108, 0.704, 0.517

N[C@@H](S)C(=O)OCc1ccccc1, C9H11NO2S:

24
N[C@@H](S)C(=O)OCc1ccccc1
C 0.12 -2.83 -1.43
N -0.38 4.03 0.42
O -1.53 0.73 0.51
H -0.28 4.79 -0.23
H -0.23 -3.35 -2.32
H -1.80 -1.96 -1.02
H 2.13 -3.56 -1.59
C 1.44 -2.95 -1.02
H 1.33 -0.97 1.73
C 1.87 -2.29 0.12
H 1.29 2.24 -1.25
H -2.28 -0.97 1.26
O 0.36 1.56 1.42
C -0.34 -1.38 0.45
H 0.51 3.87 0.88
C -0.77 -2.05 -0.70
C -0.58 1.65 0.67
H -1.83 2.89 -0.55
H 2.90 -2.38 0.44
C -1.30 -0.52 1.21
H -0.93 -0.30 2.21
C -0.78 2.83 -0.25
S 0.09 2.42 -1.83
C 0.99 -1.50 0.85

Rotational constants (GHz): 1.258, 0.420, 0.385